Computed geometry (gas phase, Å, at the energy minimum)

33
C13H16N2O2
C 1.28 -0.72 -0.96
O -2.61 2.93 -0.48
H -1.92 -1.37 1.64
H 1.31 -1.67 -1.50
C -3.85 2.22 -2.41
N -2.79 0.71 -0.82
O -0.60 -2.81 -0.45
H -0.03 0.85 1.12
H 4.90 -0.67 3.02
C 3.40 -1.81 1.99
C -2.06 -1.13 0.59
C -0.53 0.66 0.16
H -2.42 0.95 1.20
N -0.06 -0.58 -0.44
H -3.39 3.01 -2.99
H -0.37 1.51 -0.49
H -3.96 1.32 -3.01
H 3.52 -2.68 2.61
H -4.84 2.56 -2.11
H 2.98 1.29 -0.27
C 2.47 -1.83 0.95
H 1.47 0.09 -1.67
H 4.63 1.32 1.58
C -2.03 0.38 0.36
C -3.03 2.00 -1.16
C 2.32 -0.71 0.13
C 4.18 -0.68 2.22
C 3.10 0.42 0.37
H -2.97 -1.62 0.25
H -3.11 -0.03 -1.43
H 1.87 -2.70 0.77
C -0.84 -1.65 -0.16
C 4.03 0.44 1.41
SMILES: CC(=O)N[C@H]1CC(=O)N(Cc2ccccc2)C1

35
C15H14N6
C -0.29 1.57 -1.94
C 0.36 2.77 -1.58
C -0.53 0.59 -1.01
C -0.36 -0.33 1.36
N -1.09 -1.76 -0.49
C -0.05 -2.61 -0.75
C -0.12 0.76 0.34
N 0.19 -3.78 3.46
H 0.83 2.06 1.73
H -0.60 1.46 -2.97
H 1.35 -4.14 -0.41
C -1.28 -0.66 -1.42
C 0.77 2.95 -0.24
N 0.58 3.71 -2.55
H -2.35 -0.45 -1.48
H 2.12 6.03 -0.67
H -1.38 -5.29 1.16
C -1.40 -1.33 0.87
C 1.63 5.09 -0.88
C 0.55 -3.55 0.01
H -0.96 -0.98 -2.42
H 0.33 -2.54 -1.76
N 0.19 -3.86 1.34
H -0.67 0.10 2.31
H 1.35 5.55 -2.98
H -2.39 -0.86 0.83
N 0.78 -3.29 2.42
H 0.58 -0.87 1.54
C -0.75 -4.70 1.80
N -0.78 -4.67 3.11
C 0.51 1.92 0.70
C 1.19 4.81 -2.19
H 1.74 4.33 1.12
C 1.42 4.16 0.10
H -1.48 -2.18 1.54
SMILES: C(=C/n1cnnn1)/N1CCc2cc3cccnc3cc2C1

35
C15H14N6
H 1.02 -2.19 1.47
H -0.75 5.22 2.96
C 0.62 -0.73 -3.08
N -0.73 3.22 3.71
H -0.83 -1.39 2.81
H -1.21 1.19 0.08
N -0.22 0.21 1.65
N 0.79 -0.23 -4.34
N -0.85 2.73 4.96
N -1.00 3.74 5.75
H -0.49 2.97 1.65
C -0.80 -1.12 1.76
H 1.20 -0.68 -6.28
C -0.48 1.08 2.67
C 0.05 -2.11 0.98
H -1.83 -1.13 1.38
H 0.51 1.57 0.27
C 0.32 0.17 -2.04
C 1.19 -2.49 -5.10
C 1.07 -1.09 -5.29
C -0.82 4.56 3.80
C 1.02 -3.00 -3.84
H -0.58 0.63 3.65
C 0.72 -2.11 -2.78
H 1.11 -4.06 -3.64
H 0.24 1.22 -2.30
H 1.42 -3.13 -5.94
H -0.41 -3.09 0.99
C 0.24 -1.64 -0.44
H 0.61 -3.59 -1.22
C -0.56 2.41 2.57
C 0.53 -2.54 -1.45
C 0.13 -0.26 -0.75
N -0.98 4.90 5.06
C -0.22 0.76 0.31
SMILES: C(=C\n1cnnn1)/N1CCc2cc3cccnc3cc2C1